## Geometry and vibrations, calculated (gas phase, Å, at the energy minimum)

### ClC/N=C/c1ccc(Cl)cc1, C8H7Cl2N

Frequencies (harmonic, cm-1): 36, 52, 85, 128, 183, 270, 294, 342, 396, 418, 433, 511, 541, 640, 708, 723, 764, 840, 853, 873, 964, 986, 999, 1014, 1034, 1076, 1118, 1122, 1190, 1226, 1253, 1312, 1323, 1331, 1400, 1437, 1505, 1530, 1616, 1644, 1696, 3016, 3037, 3142, 3180, 3204, 3216, 3218
Zero-point energy: 346.2 kJ/mol
Entropy at 298.15 K (vibrations below 60 cm^-1 counted as 60): 426.8 J/(mol K)
Rotational constants (GHz): 3.404, 0.258, 0.248

18
ClC/N=C/c1ccc(Cl)cc1
C 1.0592 0.7420 -0.2835
N 1.7588 1.0438 0.7370
H -2.1709 -1.6202 2.0687
H 1.3551 1.0507 -1.2930
C -0.9055 -0.3144 -1.3381
C 2.9462 1.8072 0.4783
Cl -3.9753 -2.4386 0.0475
C -0.6374 -0.5091 1.0500
H -2.6487 -1.2745 -2.1686
H -0.5523 0.0503 -2.2939
C -0.1782 -0.0359 -0.1825
C -2.5170 -1.5152 -0.0444
H 2.9813 2.6669 1.1395
H 3.0497 2.1182 -0.5631
Cl 4.3853 0.8215 0.8613
C -1.8054 -1.2487 1.1231
H -0.0651 -0.2889 1.9395
C -2.0797 -1.0552 -1.2778

### Clc1ccc(C/N=C/c2ccncc2)cc1, C13H11ClN2

Frequencies (harmonic, cm-1): 11, 22, 36, 85, 114, 134, 205, 264, 278, 286, 354, 384, 387, 403, 415, 473, 522, 543, 638, 653, 675, 677, 725, 751, 814, 828, 841, 844, 886, 892, 958, 971, 985, 988, 1006, 1008, 1023, 1036, 1062, 1084, 1102, 1119, 1124, 1195, 1228, 1230, 1241, 1251, 1266, 1306, 1325, 1350, 1370, 1406, 1439, 1443, 1492, 1529, 1531, 1607, 1623, 1646, 1648, 1706, 2990, 3014, 3055, 3173, 3178, 3179, 3190, 3198, 3212, 3214, 3216
Zero-point energy: 550.6 kJ/mol
Entropy at 298.15 K (vibrations below 60 cm^-1 counted as 60): 490.7 J/(mol K)
Rotational constants (GHz): 1.284, 0.156, 0.148

27
Clc1ccc(C/N=C/c2ccncc2)cc1
N -2.7397 -3.1255 -2.9581
N 0.4317 0.2391 -0.8742
C -1.5843 -3.7223 -2.6651
H 1.3963 -1.5914 -0.9429
C -0.6208 -1.7135 -1.7840
C 1.5903 0.8393 -0.2366
H -1.9504 -0.0283 -1.8684
H -1.1953 3.4327 2.4754
H 2.3974 0.1143 -0.0779
C -0.2981 2.8381 2.3887
C -1.8239 -1.0780 -2.0876
C -2.8392 -1.8220 -2.6668
C 0.5007 -0.9967 -1.1571
C 1.2066 1.4696 1.0791
H -1.5182 -4.7755 -2.9052
C 0.0496 2.2417 1.1848
H 2.9043 0.6982 2.1388
H 2.2991 1.7675 4.2890
H -0.5869 2.3633 0.3201
C 1.6769 1.8984 3.4164
H 1.9648 1.6139 -0.9103
Cl 0.0891 3.4014 5.0011
H 0.4081 -3.6058 -1.8657
C 2.0086 1.3022 2.2033
C 0.5228 2.6619 3.4961
C -0.5046 -3.0666 -2.0826
H -3.7850 -1.3560 -2.9103

### FC(F)(F)/C=N/COc1ccccc1, C9H8F3NO

Frequencies (harmonic, cm-1): 24, 32, 55, 120, 144, 177, 207, 266, 327, 399, 413, 419, 425, 515, 544, 556, 576, 614, 640, 704, 738, 767, 797, 837, 907, 909, 942, 981, 1000, 1011, 1017, 1045, 1089, 1096, 1118, 1172, 1187, 1197, 1211, 1250, 1311, 1337, 1343, 1360, 1379, 1424, 1490, 1497, 1533, 1639, 1652, 1752, 3065, 3114, 3127, 3187, 3194, 3205, 3210, 3216
Zero-point energy: 421.4 kJ/mol
Entropy at 298.15 K (vibrations below 60 cm^-1 counted as 60): 459.2 J/(mol K)
Rotational constants (GHz): 1.316, 0.349, 0.319

22
FC(F)(F)/C=N/COc1ccccc1
C -1.1952 -0.3933 -0.1663
H -3.1893 -0.0002 0.4968
C -2.7391 1.0877 -1.2948
N 1.6322 -1.3685 1.0964
H 2.1473 -2.2473 -0.6746
C -2.4471 0.2129 -0.2593
C 1.7267 -0.1488 1.3990
H -1.9793 2.0415 -3.0645
F 1.1039 0.9821 3.3375
F 3.1906 1.0063 2.7984
H 1.5603 0.6834 0.7167
C -1.7654 1.3607 -2.2531
C 2.0890 0.2452 2.8073
H 0.2468 0.9556 -2.9156
C -0.2363 -0.1192 -1.1359
C -0.5185 0.7609 -2.1784
C 1.2907 -1.7201 -0.2608
H 0.4422 -2.4039 -0.2190
H -3.7104 1.5562 -1.3550
F 2.3059 -0.7866 3.6036
H -0.9825 -1.0495 0.6646
O 1.0275 -0.6552 -1.1428

### FC(F)(F)/C=N/Cc1ccc(C(F)(F)F)cc1, C10H7F6N

Frequencies (harmonic, cm-1): 9, 15, 21, 36, 84, 103, 155, 182, 209, 234, 295, 355, 365, 392, 407, 413, 419, 479, 520, 563, 572, 585, 601, 644, 656, 711, 744, 773, 831, 853, 859, 896, 947, 974, 996, 1019, 1038, 1058, 1091, 1131, 1178, 1186, 1205, 1206, 1209, 1234, 1243, 1328, 1340, 1342, 1359, 1373, 1408, 1451, 1493, 1560, 1632, 1670, 1749, 3005, 3066, 3072, 3182, 3199, 3213, 3215
Zero-point energy: 420.8 kJ/mol
Entropy at 298.15 K (vibrations below 60 cm^-1 counted as 60): 519.5 J/(mol K)
Rotational constants (GHz): 1.235, 0.148, 0.144

24
FC(F)(F)/C=N/Cc1ccc(C(F)(F)F)cc1
F 3.0439 2.0834 3.0755
C 1.5775 -0.5436 0.2447
C 0.0427 1.1632 -0.4724
F -4.2441 -0.9900 -1.0806
H 1.9349 -1.5638 0.1987
N -1.5899 -1.0737 -1.3620
F -4.2232 -3.0158 -1.8173
H -1.6973 -3.1201 -0.9546
F -3.9961 -2.6342 0.2914
F 1.5314 3.5374 2.5814
C 0.5063 -0.1508 -0.5498
H 0.2532 -2.1375 -1.3211
C -3.6817 -2.1745 -0.9264
C 1.7236 1.6659 1.1708
F 3.3109 3.3862 1.3847
C 0.6476 2.0693 0.3841
C -2.1834 -2.1513 -1.0909
C 2.4012 2.6661 2.0587
H 0.0905 -0.8476 -2.5226
H -0.8032 1.4647 -1.0732
C -0.1416 -1.1307 -1.4941
H 3.0211 0.0516 1.7225
H 0.2832 3.0842 0.4491
C 2.1924 0.3617 1.1035

### FC(F)(F)/C=N\Cc1ccc(C(F)(F)F)cc1, C10H7F6N

Frequencies (harmonic, cm-1): 10, 12, 25, 50, 66, 119, 147, 198, 227, 268, 311, 329, 363, 407, 410, 428, 483, 489, 518, 549, 574, 585, 603, 645, 665, 734, 744, 780, 831, 854, 857, 868, 904, 970, 990, 994, 1019, 1039, 1091, 1130, 1177, 1194, 1204, 1205, 1208, 1237, 1258, 1295, 1333, 1343, 1359, 1390, 1404, 1453, 1510, 1560, 1633, 1670, 1727, 3053, 3108, 3150, 3186, 3195, 3212, 3213
Zero-point energy: 422.0 kJ/mol
Entropy at 298.15 K (vibrations below 60 cm^-1 counted as 60): 516.1 J/(mol K)
Rotational constants (GHz): 1.325, 0.165, 0.159

24
FC(F)(F)/C=N\Cc1ccc(C(F)(F)F)cc1
H -0.7676 -3.2974 -0.0096
H 2.1481 1.5636 -3.2005
H -0.2963 1.4242 1.3675
H -0.2458 -0.3700 3.0692
F -1.7704 -3.2780 3.1000
H -0.8203 -1.4993 -1.7082
F 2.6379 3.7263 -2.2243
C -0.3813 -0.6145 2.0260
C -0.4122 0.3918 1.0664
H -0.5707 2.1470 -0.8265
H -1.5478 1.1190 -1.8743
C 1.5302 3.1275 -1.7883
C -0.6128 1.1745 -1.3150
C 1.3690 1.7814 -2.4770
C -0.5815 0.0808 -0.2783
F 1.6325 3.0058 -0.4604
C -0.5115 -1.9395 1.6329
C -0.6753 -2.2635 0.2887
F 0.5028 3.9458 -2.0374
F 0.2000 -2.7034 3.7423
N 0.4503 0.9356 -2.2866
C -0.7085 -1.2545 -0.6613
F -0.0428 -4.1777 2.1887
C -0.5258 -3.0255 2.6662

### FC(F)(F)C/N=C\C1CC1, C6H8F3N

Frequencies (harmonic, cm-1): 23, 59, 101, 108, 197, 254, 290, 355, 410, 524, 544, 552, 574, 707, 781, 836, 859, 869, 905, 947, 962, 996, 1032, 1060, 1087, 1128, 1168, 1183, 1208, 1212, 1227, 1310, 1332, 1358, 1428, 1435, 1469, 1476, 1513, 1719, 3037, 3088, 3094, 3150, 3154, 3200, 3239, 3252
Zero-point energy: 361.4 kJ/mol
Entropy at 298.15 K (vibrations below 60 cm^-1 counted as 60): 412.1 J/(mol K)
Rotational constants (GHz): 3.544, 0.530, 0.523

18
FC(F)(F)C/N=C\C1CC1
C -2.6225 0.2075 -0.2834
C -0.4114 -0.5824 0.7041
H -3.0245 1.0514 -0.8210
H 1.2131 1.4641 0.0690
C -2.2046 -0.9942 -1.0568
H -2.3257 -1.9618 -0.5934
H -3.0274 0.0575 0.7062
F 3.6063 -0.6229 0.7958
C 3.0016 0.5616 0.7077
H 1.6941 0.0259 -0.8495
C -1.1478 -0.0826 -0.4685
H -2.3172 -0.9810 -2.1292
F 3.0198 1.1187 1.9183
H -0.6149 0.5486 -1.1626
N 0.8015 -0.3803 1.0293
H -0.9917 -1.2113 1.3801
F 3.7481 1.3331 -0.0996
C 1.6033 0.4478 0.1535